Computed enthalpies of isomers (gas phase, 298.15 K, ±0.2 kcal/mol):

**C7H11BrO2S**

isomer: enthalpy above the lowest of these (kcal/mol)
CS(=O)(=O)[C@@H]1C=CCC[C@H]1Br: 0.0
CS(=O)(=O)[C@@H]1C=CCC[C@@H]1Br: 1.5

**C7H11NO4**

COC[C@@H]1C(=O)N[C@H]1OC(C)=O: 0.0
COC[C@@H]1C(=O)N[C@@H]1OC(C)=O: 1.1

**C12H21NOS**

CC[C@@H]1N[C@H]2CCCC[C@@H]2[C@@H](C(C)=O)S1: 3.0
CC[C@@H]1N[C@@H]2CCCC[C@@H]2[C@@H](C(C)=O)S1: 3.5
CC[C@@H]1N[C@@H]2CCCC[C@H]2[C@@H](C(C)=O)S1: 0.0
CC[C@@H]1N[C@H]2CCCC[C@@H]2[C@H](C(C)=O)S1: 5.0

**C6H9NO4S**

CC(=O)O/C=N/C(=O)C[S@@](C)=O: 0.0
CC(=O)O/C=N\C(=O)C[S@@](C)=O: 1.0

**C7H13NO2**

N[C@@H]1CCC(=O)[C@H](CO)C1: 0.0
N[C@@H]1CCC(=O)[C@@H](CO)C1: 1.4

**C5H10O3S**

CS(=O)(=O)[C@@H]1C[C@H]1CO: 0.0
CS(=O)(=O)[C@@H]1C[C@@H]1CO: 0.1

**C3H5F2NO**

OC/N=C\C(F)F: 3.6
OC/N=C/C(F)F: 0.0

**C12H20F3N3OS**

CN(C)[C@@H]1CC[C@@H](C(F)(F)F)N1C(=O)N[C@@H]1CCSC1: 2.6
CN(C)[C@@H]1CC[C@H](C(F)(F)F)N1C(=O)N[C@H]1CCSC1: 0.1
CN(C)[C@@H]1CC[C@H](C(F)(F)F)N1C(=O)N[C@@H]1CCSC1: 0.0
CN(C)[C@@H]1CC[C@@H](C(F)(F)F)N1C(=O)N[C@H]1CCSC1: 1.2